## Heats of reaction, calculated (gas phase, 298.15 K, ±0.5 kcal/mol)

| reaction | reaction enthalpy (kcal/mol) |
| --- | --- |
| OCCC(F)Cl + chlorine (ClCl) → OC(Cl)CC(F)Cl + hydrogen chloride (Cl) | -33.2 |
| C#Cc1cnon1 + nitric acid (O[N+](=O)[O-]) → C#Cc1nonc1[N+](=O)[O-] + water (O) | -15.7 |
| COC(=O)C=CO + hydrogen bromide (Br) → COC(=O)CC(O)Br | -8.8 |